**Tautomers (computed, isolated molecules, 298.15 K, ±0.014 to 0.03 eV)**

tautomer A,tautomer B,ΔH (A to B) (eV),ΔG (A to B) (eV)
CC(=O)C=CO[Si](C)(C)C,C=C(O)C=CO[Si](C)(C)C,0.453,0.484
C=CC1CCN(C(F)(F)F)C(=O)C1,C=CC1C=C(O)N(C(F)(F)F)CC1,0.845,0.832
COc1n[nH]c2ccccc12,COc1[nH]nc2ccccc12,0.414,0.431
CC#CC1C(=O)NC(=O)C1c1ccncc1,CC#CC1C(O)=NC(=O)C1=C1C=CNC=C1,1.066,1.072
CC#CC1C(=O)NC(=O)C1c1ccncc1,CC#CC1=C(O)NC(=O)C1c1ccncc1,0.641,0.619
CC#CC1C(=O)NC(=O)C1c1ccncc1,CC#CC1C(O)=NC(=O)C1c1ccncc1,0.685,0.688
CC#CC1C(=O)NC(=O)C1c1ccncc1,CC#CC1C(=O)NC(=O)C1=C1C=CNC=C1,0.329,0.332
Oc1cscc1O,O=C1CSCC1=O,0.177,0.155
Oc1cscc1O,O=C1CSC=C1O,-0.120,-0.113
CN(C)CNC(=O)C(N)C#N,CN(C)CNC(O)=C(N)C#N,0.449,0.464
CN(C)CNC(=O)C(N)C#N,CN(C)CN=C(O)C(N)C#N,0.449,0.468
CN(C)CNC(=O)C(N)C#N,CN(C)CNC(O)C(=N)C#N,0.925,0.954
CCc1cc(F)n[nH]1,CCc1cc(F)[nH]n1,0.136,0.135
NC(=O)C1=CCCC1c1ccc(F)cc1,N=C(O)C1=CCCC1c1ccc(F)cc1,0.461,0.469